## Computed conformers (gas phase, atoms numbered as in the SMILES, hydrogens last, ±0.004 eV)

### FC(F)[C@@H]1CCCc2ccccc21

conformer: shape | ΔE (eV)
1: F1-C2-C4-C5 -169° | 0.000
2: F1-C2-C4-C5 -44° | 0.037
3: F1-C2-C4-C5 -163° | 0.071
4: F1-C2-C4-C5 -54° | 0.123

### FC(F)[C@@H]1CCN(CCCc2ccccc2)C1

1: F1-C2-C4-C5 179°; C6-N7-C8-C9 -71°; N7-C8-C9-C10 -65°; C8-C9-C10-C11 71°; C9-C10-C11-C12 60° | 0.000
2: F1-C2-C4-C5 175°; C6-N7-C8-C9 68°; N7-C8-C9-C10 55°; C8-C9-C10-C11 59°; C9-C10-C11-C12 81° | 0.015
3: F1-C2-C4-C5 53°; C6-N7-C8-C9 175°; N7-C8-C9-C10 -54°; C8-C9-C10-C11 -59°; C9-C10-C11-C12 95° | 0.016
4: F1-C2-C4-C5 -63°; C6-N7-C8-C9 176°; N7-C8-C9-C10 -54°; C8-C9-C10-C11 86°; C9-C10-C11-C12 68° | 0.047
5: F1-C2-C4-C5 176°; C6-N7-C8-C9 69°; N7-C8-C9-C10 176°; C8-C9-C10-C11 63°; C9-C10-C11-C12 71° | 0.065

### FC(F)[C@@H]1CCNC1

1: F1-C2-C4-C5 -178° | 0.000
2: F1-C2-C4-C5 175° | 0.044
3: F1-C2-C4-C5 -66° | 0.052